## Conformers, computed (isolated molecules, atoms numbered as in the SMILES, hydrogens last, from a machine-learned potential, ±0.4 kJ/mol)

### CC(=O)OCOC(=O)[C@@H](N)C(C)(C)C

| conformer | shape | relative energy (kJ/mol) |
| --- | --- | --- |
| 1 | C1-C2-O4-C5 -176°; C2-O4-C5-O6 78°; O4-C5-O6-C7 80°; C5-O6-C7-O8 7°; O6-C7-C9-N10 -47° | 0.0 |
| 2 | C1-C2-O4-C5 178°; C2-O4-C5-O6 -81°; O4-C5-O6-C7 -176°; C5-O6-C7-O8 -1°; O6-C7-C9-N10 140° | 1.3 |
| 3 | C1-C2-O4-C5 177°; C2-O4-C5-O6 -81°; O4-C5-O6-C7 168°; C5-O6-C7-O8 1°; O6-C7-C9-N10 137° | 1.3 |
| 4 | C1-C2-O4-C5 180°; C2-O4-C5-O6 -79°; O4-C5-O6-C7 -82°; C5-O6-C7-O8 -3°; O6-C7-C9-N10 -47° | 2.6 |
| 5 | C1-C2-O4-C5 177°; C2-O4-C5-O6 -178°; O4-C5-O6-C7 81°; C5-O6-C7-O8 5°; O6-C7-C9-N10 -45° | 5.7 |

### CC(=O)OCOC(=O)[C@@H](N)C(F)(F)F

| conformer | shape | relative energy (kJ/mol) |
| --- | --- | --- |
| 1 | C1-C2-O4-C5 175°; C2-O4-C5-O6 -79°; O4-C5-O6-C7 -80°; C5-O6-C7-O8 -8°; O6-C7-C9-N10 148° | 0.0 |
| 2 | C1-C2-O4-C5 -179°; C2-O4-C5-O6 81°; O4-C5-O6-C7 81°; C5-O6-C7-O8 -1°; O6-C7-C9-N10 147° | 1.5 |
| 3 | C1-C2-O4-C5 -177°; C2-O4-C5-O6 78°; O4-C5-O6-C7 84°; C5-O6-C7-O8 4°; O6-C7-C9-N10 -34° | 3.8 |
| 4 | C1-C2-O4-C5 180°; C2-O4-C5-O6 82°; O4-C5-O6-C7 82°; C5-O6-C7-O8 -1°; O6-C7-C9-N10 150° | 5.0 |
| 5 | C1-C2-O4-C5 -178°; C2-O4-C5-O6 174°; O4-C5-O6-C7 -79°; C5-O6-C7-O8 -5°; O6-C7-C9-N10 149° | 5.7 |

### CC(C)(C)[C@@H](N)C(=O)OCC#N

| conformer | shape | relative energy (kJ/mol) |
| --- | --- | --- |
| 1 | C1-C2-C5-N6 -53°; C2-C5-N6-H23 78°; C2-C5-C7-O8 -84°; C5-C7-O9-C10 -177°; C7-O9-C10-C11 78° | 0.0 |
| 2 | C1-C2-C5-N6 -52°; C2-C5-N6-H23 78°; C2-C5-C7-O8 -84°; C5-C7-O9-C10 -177°; C7-O9-C10-C11 177° | 2.0 |
| 3 | C1-C2-C5-N6 -174°; C2-C5-N6-H23 68°; C2-C5-C7-O8 -81°; C5-C7-O9-C10 -178°; C7-O9-C10-C11 179° | 6.5 |
| 4 | C1-C2-C5-N6 -51°; C2-C5-N6-H23 75°; C2-C5-C7-O8 98°; C5-C7-O9-C10 179°; C7-O9-C10-C11 178° | 7.1 |
| 5 | C1-C2-C5-N6 -63°; C2-C5-N6-H23 -59°; C2-C5-C7-O8 87°; C5-C7-O9-C10 176°; C7-O9-C10-C11 -78° | 8.2 |

### CC(C)(C)[C@@H](N)C(=O)OCC(=O)O

| conformer | shape | relative energy (kJ/mol) |
| --- | --- | --- |
| 1 | C1-C2-C5-N6 179°; C2-C5-N6-H24 -163°; C2-C5-C7-O8 -92°; C5-C7-O9-C10 180°; C7-O9-C10-C11 72° | 0.0 |
| 2 | C1-C2-C5-N6 -177°; C2-C5-N6-H24 76°; C2-C5-C7-O8 92°; C5-C7-O9-C10 177°; C7-O9-C10-C11 -76° | 3.1 |
| 3 | C1-C2-C5-N6 -173°; C2-C5-N6-H24 -170°; C2-C5-C7-O8 102°; C5-C7-O9-C10 -173°; C7-O9-C10-C11 73° | 4.5 |
| 4 | C1-C2-C5-N6 -57°; C2-C5-N6-H24 -166°; C2-C5-C7-O8 91°; C5-C7-O9-C10 -179°; C7-O9-C10-C11 -73° | 8.5 |

### CC(C)(C)[C@@H](N)C(=O)OCCO

| conformer | shape | relative energy (kJ/mol) |
| --- | --- | --- |
| 1 | C1-C2-C5-N6 -55°; C2-C5-N6-H23 -163°; C2-C5-C7-O8 -88°; C5-C7-O9-C10 -175°; C7-O9-C10-C11 166° | 0.0 |
| 2 | C1-C2-C5-N6 65°; C2-C5-N6-H23 72°; C2-C5-C7-O8 -83°; C5-C7-O9-C10 -179°; C7-O9-C10-C11 89°; hydrogen bond O12-H···O8 2.13 Å | 2.7 |
| 3 | C1-C2-C5-N6 -55°; C2-C5-N6-H23 71°; C2-C5-C7-O8 -82°; C5-C7-O9-C10 -173°; C7-O9-C10-C11 -73°; hydrogen bond O12-H···O8 1.92 Å | 4.6 |
| 4 | C1-C2-C5-N6 68°; C2-C5-N6-H23 -166°; C2-C5-C7-O8 98°; C5-C7-O9-C10 -177°; C7-O9-C10-C11 -78°; hydrogen bond O12-H···O8 1.91 Å | 4.6 |
| 5 | C1-C2-C5-N6 179°; C2-C5-N6-H23 52°; C2-C5-C7-O8 97°; C5-C7-O9-C10 -157°; C7-O9-C10-C11 71° | 7.2 |